## Calculated effects of one substituent (gas phase, 298.15 K, from a machine-learned potential, ±0.6 kcal/mol)

### Bond dissociation enthalpy

substituent	molecule	product	bond dissociation enthalpy (kcal/mol)
acetyl	CC(=O)C(O)COP(=O)(O)O	CC(=O)C(O)COP([O])(=O)O + [H]	118.2
phenoxy	O=P(O)(O)OCC(O)Oc1ccccc1	[O]P(=O)(O)OCC(O)Oc1ccccc1 + [H]	118.8
4-methylphenyl	Cc1ccc(C(O)COP(=O)(O)O)cc1	Cc1ccc(C(O)COP([O])(=O)O)cc1 + [H]	115.9
2-hydroxyethyl	O=P(O)(O)OCC(O)CCO	[O]P(=O)(O)OCC(O)CCO + [H]	115.0
cyclobutyl	O=P(O)(O)OCC(O)C1CCC1	[O]P(=O)(O)OCC(O)C1CCC1 + [H]	118.4
4-fluorophenyl	O=P(O)(O)OCC(O)c1ccc(F)cc1	[O]P(=O)(O)OCC(O)c1ccc(F)cc1 + [H]	116.5
H	O=P(O)(O)OCCO	[O]P(=O)(O)OCCO + [H]	118.0
trimethylsilyl	C[Si](C)(C)C(O)COP(=O)(O)O	C[Si](C)(C)C(O)COP([O])(=O)O + [H]	117.1

### Deprotonation enthalpy

substituent	molecule	product	deprotonation enthalpy (kcal/mol)
acetyl	CC(=O)CNC(=O)NCC(C)(C)C	CC(=O)[CH-]NC(=O)NCC(C)(C)C	347.9
methylsulfonyl	CC(C)(C)CNC(=O)NCS(C)(=O)=O	CC(C)(C)CNC(=O)N[CH-]S(C)(=O)=O	352.4
carboxy	CC(C)(C)CNC(=O)NCC(=O)O	CC(C)(C)CNC(=O)N[CH-]C(=O)O	352.3
methoxycarbonyl	COC(=O)CNC(=O)NCC(C)(C)C	COC(=O)[CH-]NC(=O)NCC(C)(C)C	354.3
cyano	CC(C)(C)CNC(=O)NCC#N	CC(C)(C)CNC(=O)N[CH-]C#N	353.5
carbamoyl	CC(C)(C)CNC(=O)NCC(N)=O	CC(C)(C)CNC(=O)N[CH-]C(N)=O	359.4
formyl	CC(C)(C)CNC(=O)NCC=O	CC(C)(C)CNC(=O)N[CH-]C=O	344.2
nitro	CC(C)(C)CNC(=O)NC[N+](=O)[O-]	CC(C)(C)CNC(=O)N[CH-][N+](=O)[O-]	342.1

substituent	molecule	product	deprotonation enthalpy (kcal/mol)
methoxycarbonyl	C=Cc1cccc(S(=O)(=O)NCC(=O)OC)c1	C=Cc1cccc(S(=O)(=O)[N-]CC(=O)OC)c1	339.3
tert-butyl	C=Cc1cccc(S(=O)(=O)NCC(C)(C)C)c1	C=Cc1cccc(S(=O)(=O)[N-]CC(C)(C)C)c1	340.5
methoxy	C=Cc1cccc(S(=O)(=O)NCOC)c1	C=Cc1cccc(S(=O)(=O)[N-]COC)c1	338.7
mercapto	C=Cc1cccc(S(=O)(=O)NCS)c1	C=Cc1cccc(S(=O)(=O)[N-]CS)c1	335.1
fluoro	C=Cc1cccc(S(=O)(=O)NCF)c1	C=Cc1cccc(S(=O)(=O)[N-]CF)c1	335.0
acetoxy	C=Cc1cccc(S(=O)(=O)NCOC(C)=O)c1	C=Cc1cccc(S(=O)(=O)[N-]COC(C)=O)c1	337.0
trifluoromethyl	C=Cc1cccc(S(=O)(=O)NCC(F)(F)F)c1	C=Cc1cccc(S(=O)(=O)[N-]CC(F)(F)F)c1	332.0
dimethylamino	C=Cc1cccc(S(=O)(=O)NCN(C)C)c1	C=Cc1cccc(S(=O)(=O)[N-]CN(C)C)c1	339.9